# Bonds broken and formed (calculated, isolated molecules, 298.15 K, bond dissociation enthalpies in kcal/mol, from a machine-learned potential, ±0.5 kcal/mol)

[SiH3]CC1CCC1 + chloromethane (CCl) -> methane (C) + [SiH3]CC1CC(Cl)C1
Broken: H-C in [SiH3]CC1CCC1 100.2, C-Cl in chloromethane (CCl) 83.6
Formed: H-C in methane (C) 104.7, C-Cl in [SiH3]CC1CC(Cl)C1 87.2
ΔH = 183.8 - 191.9 = -8.1 kcal/mol

[SiH3]Cc1ccc(Cl)cc1 + hydrogen ([H][H]) -> [SiH3]Cc1ccccc1 + hydrogen chloride (Cl)
Broken: C-Cl in [SiH3]Cc1ccc(Cl)cc1 97.2, H-H in hydrogen ([H][H]) 104.1
Formed: C-H in [SiH3]Cc1ccccc1 113.0, Cl-H in hydrogen chloride (Cl) 103.0
ΔH = 201.3 - 216.0 = -14.7 kcal/mol